## Reaction energies (computed, gas phase, 298.15 K, from a machine-learned potential, ±2 kJ/mol)

reaction: heat of reaction (kJ/mol), Gibbs energy of reaction (kJ/mol)
OCC1CCCC(S)N1 = O=CC1CCCC(S)N1 + hydrogen ([H][H]): 76.5, 40.6
OCC1CCCC(S)N1 + methane (C) = CC1CCCC(S)N1 + methanol (CO): 24.2, 16.6
OCC1CCCC(S)N1 = C=C1CCCC(S)N1 + water (O): 18.1, -28.0
OCC1CCCC(S)N1 + chlorine (ClCl) = OCC1(Cl)CCCC(S)N1 + hydrogen chloride (Cl): -134.1, -130.7